## Electron affinities of radicals (computed, isolated molecules, 298.15 K, from a machine-learned potential, ±0.02 eV)

{"radical": "[CH2]C(=O)COC(=O)C(O)N(C)C", "anion": "[CH2-]C(=O)COC(=O)C(O)N(C)C", "electron_affinity_ev": 2.327}
{"radical": "CC(=O)[CH]OC(=O)C(O)N(C)C", "anion": "CC(=O)[CH-]OC(=O)C(O)N(C)C", "electron_affinity_ev": 2.300}
{"radical": "CC(=O)COC(=O)[C](O)N(C)C", "anion": "CC(=O)COC(=O)[C-](O)N(C)C", "electron_affinity_ev": 1.388}
{"radical": "CC(=O)COC(=O)C([O])N(C)C", "anion": "CC(=O)COC(=O)C([O-])N(C)C", "electron_affinity_ev": 2.937}
{"radical": "[CH2]C(=O)COC(=O)C(O)OC(C)=O", "anion": "[CH2-]C(=O)COC(=O)C(O)OC(C)=O", "electron_affinity_ev": 2.492}
{"radical": "CC(=O)[CH]OC(=O)C(O)OC(C)=O", "anion": "CC(=O)[CH-]OC(=O)C(O)OC(C)=O", "electron_affinity_ev": 2.601}
{"radical": "CC(=O)COC(=O)[C](O)OC(C)=O", "anion": "CC(=O)COC(=O)[C-](O)OC(C)=O", "electron_affinity_ev": 1.735}
{"radical": "[CH2]C(=O)OC(O)C(=O)OCC(C)=O", "anion": "[CH2-]C(=O)OC(O)C(=O)OCC(C)=O", "electron_affinity_ev": 2.701}
{"radical": "[CH2]C(=O)COC(=O)C(O)S", "anion": "[CH2-]C(=O)COC(=O)C(O)S", "electron_affinity_ev": 2.722}
{"radical": "CC(=O)[CH]OC(=O)C(O)S", "anion": "CC(=O)[CH-]OC(=O)C(O)S", "electron_affinity_ev": 2.365}
{"radical": "CC(=O)COC(=O)[C](O)S", "anion": "CC(=O)COC(=O)[C-](O)S", "electron_affinity_ev": 1.720}
{"radical": "CC(=O)COC(=O)C(O)[S]", "anion": "CC(=O)COC(=O)C(O)[S-]", "electron_affinity_ev": 3.088}
{"radical": "[CH2]C(=O)COC(=O)C(O)c1ccccc1", "anion": "[CH2-]C(=O)COC(=O)C(O)c1ccccc1", "electron_affinity_ev": 2.421}
{"radical": "CC(=O)[CH]OC(=O)C(O)c1ccccc1", "anion": "CC(=O)[CH-]OC(=O)C(O)c1ccccc1", "electron_affinity_ev": 2.278}
{"radical": "CC(=O)COC(=O)[C](O)c1ccccc1", "anion": "CC(=O)COC(=O)[C-](O)c1ccccc1", "electron_affinity_ev": 1.991}
{"radical": "CC(=O)COC(=O)C([O])c1ccccc1", "anion": "CC(=O)COC(=O)C([O-])c1ccccc1", "electron_affinity_ev": 2.885}
{"radical": "[CH2]C(=O)NC(O)C(=O)OCC#N", "anion": "[CH2-]C(=O)NC(O)C(=O)OCC#N", "electron_affinity_ev": 2.277}
{"radical": "CC(=O)[N]C(O)C(=O)OCC#N", "anion": "CC(=O)[N-]C(O)C(=O)OCC#N", "electron_affinity_ev": 3.640}
{"radical": "CC(=O)N[C](O)C(=O)OCC#N", "anion": "CC(=O)N[C-](O)C(=O)OCC#N", "electron_affinity_ev": 1.876}
{"radical": "CC(=O)NC([O])C(=O)OCC#N", "anion": "CC(=O)NC([O-])C(=O)OCC#N", "electron_affinity_ev": 3.393}
{"radical": "CC(=O)NC(O)C(=O)O[CH]C#N", "anion": "CC(=O)NC(O)C(=O)O[CH-]C#N", "electron_affinity_ev": 2.071}
{"radical": "[CH2]C(=O)NC(O)C(=O)OCC(C)(C)C", "anion": "[CH2-]C(=O)NC(O)C(=O)OCC(C)(C)C", "electron_affinity_ev": 2.209}
{"radical": "CC(=O)[N]C(O)C(=O)OCC(C)(C)C", "anion": "CC(=O)[N-]C(O)C(=O)OCC(C)(C)C", "electron_affinity_ev": 3.331}
{"radical": "CC(=O)N[C](O)C(=O)OCC(C)(C)C", "anion": "CC(=O)N[C-](O)C(=O)OCC(C)(C)C", "electron_affinity_ev": 1.518}
{"radical": "CC(=O)NC([O])C(=O)OCC(C)(C)C", "anion": "CC(=O)NC([O-])C(=O)OCC(C)(C)C", "electron_affinity_ev": 2.971}